Calculated positions (Å) and forces (kcal/mol/Å, ±0.2), distorted molecules. Atoms in the order of the SMILES, hydrogens last

C=C[C@H](OC/C=C\CC(=O)O)[C@H]1CO1

Energy above the relaxed shape: 47.6 kcal/mol

C1: at (-1.965, -0.938, 2.437); force (91.2, -159.8, -55.2)
C2: at (-0.816, -0.858, 1.736); force (-30.3, 13.9, 9.2)
C3: at (-0.204, 0.447, 1.376); force (-34.1, -3.2, -12.6)
O4: at (-0.102, 0.617, -0.061); force (69.4, -9.3, 42.2)
C5: at (-1.263, 0.668, -0.730); force (-73.9, 10.0, -25.6)
C6: at (-0.984, 0.888, -2.213); force (8.6, -49.1, 23.3)
C7: at (-0.363, -0.020, -2.977); force (3.4, -30.0, 33.9)
C8: at (0.166, -1.429, -2.547); force (-16.6, 111.4, 63.2)
C9: at (1.600, -1.403, -2.279); force (91.1, -7.6, -26.1)
O10: at (2.366, -2.064, -2.981); force (-23.6, 25.0, 35.5)
O11: at (2.109, -0.554, -1.299); force (-19.0, -37.5, -35.3)
C12: at (1.151, 0.505, 1.908); force (-43.6, 151.2, 72.0)
C13: at (1.582, 1.911, 2.332); force (129.1, -124.3, 18.4)
O14: at (1.184, 0.925, 3.333); force (-2.8, 5.7, -41.6)
H15: at (-2.289, -1.973, 2.716); force (0.2, 28.6, -4.2)
H16: at (-2.400, -0.175, 2.806); force (-72.8, 119.7, 52.3)
H17: at (-0.244, -1.709, 1.437); force (0.5, -14.8, -4.0)
H18: at (-0.817, 1.267, 1.804); force (7.4, -5.9, -6.5)
H19: at (-1.880, -0.271, -0.540); force (10.8, 24.2, -8.2)
H20: at (-1.835, 1.561, -0.354); force (-0.2, -18.8, -6.7)
H21: at (-1.345, 1.767, -2.644); force (-7.5, 29.6, -13.5)
H22: at (-0.172, 0.178, -3.980); force (4.4, 12.2, -37.4)
H23: at (-0.309, -1.660, -1.627); force (-17.5, -11.1, 21.6)
H24: at (-0.027, -2.117, -3.234); force (-18.0, -64.2, -66.9)
H25: at (1.331, -0.130, -0.932); force (-8.2, 14.8, 13.4)
H26: at (1.841, -0.121, 1.604); force (76.1, -74.0, -28.5)
H27: at (2.761, 2.085, 2.358); force (-61.1, -8.1, -2.3)
H28: at (1.077, 2.752, 2.186); force (-62.8, 71.5, -10.3)

CO[C@H]1C[C@@H]1C(F)F

Energy above the relaxed shape: 6.2 kcal/mol

C1: at (0.906, 2.125, -0.447); force (1.1, 0.8, 0.3)
O2: at (1.505, 0.858, -0.244); force (-18.7, -13.4, -17.1)
C3: at (0.570, -0.174, -0.552); force (54.1, 1.5, 140.6)
C4: at (0.846, -1.440, 0.258); force (-13.7, 12.3, -19.1)
C5: at (-0.313, -0.555, 0.656); force (5.3, -1.6, -23.8)
C6: at (-1.711, -0.983, 0.379); force (-0.9, -2.3, 3.1)
F7: at (-2.518, 0.108, 0.243); force (0.8, -0.4, 0.1)
F8: at (-1.777, -1.669, -0.797); force (0.3, 0.1, -0.1)
H9: at (0.056, 2.268, 0.225); force (-0.1, 0.0, 0.0)
H10: at (0.562, 2.234, -1.478); force (0.1, 0.9, -0.1)
H11: at (1.666, 2.872, -0.240); force (0.1, 0.8, 0.0)
H12: at (0.206, -0.225, -1.479); force (-29.8, -3.3, -79.4)
H13: at (0.621, -2.360, -0.257); force (-1.1, -2.6, 2.8)
H14: at (1.690, -1.458, 0.928); force (2.1, 3.6, -3.5)
H15: at (-0.197, 0.008, 1.571); force (1.3, 3.7, -3.6)
H16: at (-2.145, -1.614, 1.153); force (-0.8, -0.2, -0.2)